Deprotonation enthalpies of CS(=O)(=O)C=CO, computed (gas phase, 298.15 K, machine-learned potential, ±0.4 kcal/mol):

ion formed: atom | deprotonation enthalpy (kcal/mol)
CS(=O)(=O)C=C[O-]: O | 332.8
[CH2-]S(=O)(=O)C=CO: C | 360.6